# Reaction energies, calculated (isolated molecules, 298.15 K, machine-learned potential, ±0.6 kcal/mol)

reaction: type; heat of reaction (kcal/mol)
- OCC1CCCCC1F → C=C1CCCCC1F + O (water): loss of water; 8.8
- OCC1CCCCC1F + C (methane) → CC1CCCCC1F + CO (methanol): exchange of groups with methane; 5.9
- OCC1CCCCC1F + ClCl (chlorine) → OCC1(Cl)CCCCC1F + Cl (hydrogen chloride): chlorination of a saturated carbon; -31.7
- OCC1CCCCC1F + ClCl (chlorine) → OCC1C(F)CCCC1Cl + Cl (hydrogen chloride): chlorination of a saturated carbon; -30.9
- OCC1CCCCC1S → O=CC1CCCCC1S + [H][H] (hydrogen): loss of hydrogen from the alcohol; 17.8
- OCC1CCCCC1S + ClCl (chlorine) → OCC1CCC(Cl)CC1S + Cl (hydrogen chloride): chlorination of a saturated carbon; -31.9
- OCC1CCCCC1S + C (methane) → CC1CCCCC1S + CO (methanol): exchange of groups with methane; 5.7
- OCC1CCCCC1S → C=C1CCCCC1S + O (water): loss of water; 7.6
- SC1CCCCC1Br + ClCl (chlorine) → SC1CCC(Cl)CC1Br + Cl (hydrogen chloride): chlorination of a saturated carbon; -30.7
- SC1CCCCC1Br → SC1=CCCCC1 + Br (hydrogen bromide): loss of hydrogen bromide; 16.7
- SC1CCCCC1Br + Cl (hydrogen chloride) → SC1CCCCC1Cl + Br (hydrogen bromide): exchange of bromine for chlorine; 1.8
- SC1CCCCC1Br + ClCl (chlorine) → SC1(Cl)CCCCC1Br + Cl (hydrogen chloride): chlorination of a saturated carbon; -28.3